**Computed bond dissociation enthalpies of CC(=O)C(C)=C=O (isolated molecules, 298.15 K, machine-learned potential, ±0.4 kcal/mol)**

| bond | radicals formed | bond dissociation enthalpy (kcal/mol) |
| --- | --- | --- |
| C-C | methyl radical, [CH3] + CC([C]=O)=C=O | 85.1 |
| C-C | acetyl radical, C[C]=O + C[C]=C=O | 90.3 |
| C-H | [CH2]C(=C=O)C(C)=O + hydrogen atom, [H] | 93.5 |
| C-C | CC(=O)[C]=C=O + methyl radical, [CH3] | 96.6 |
| C-H | [CH2]C(=O)C(C)=C=O + hydrogen atom, [H] | 97.1 |